Heats of reaction, calculated (gas phase, 298.15 K, from a machine-learned potential, ±0.6 kcal/mol):

| reaction | reaction enthalpy (kcal/mol) |
| --- | --- |
| C=C(C)C(CO)CCC + methane, C -> C=CC(CO)CCC + ethane, CC | 5.5 |
| C=C(C)C(CO)CCC + hydrogen bromide, Br -> CCCC(CO)C(C)CBr | -11.8 |
| O=Cn1cncn1 + hydroxylamine, NO -> ON=Cn1cncn1 + water, O | -6.0 |
| O=Cn1cncn1 + nitric acid, O[N+](=O)[O-] -> O=Cn1ncnc1[N+](=O)[O-] + water, O | -13.9 |
| N#CCCCCCBr + methane, C -> CCCBr + CCCC#N | 2.5 |
| N#CCCCCCBr + chlorine, ClCl -> N#CCCC(Cl)CCBr + hydrogen chloride, Cl | -29.8 |
| CSCCCC(=O)O + chlorine, ClCl -> CSCC(Cl)CC(=O)O + hydrogen chloride, Cl | -30.0 |
| CSCCCC(=O)O -> CCCSC + carbon dioxide, O=C=O | -5.6 |